**Enthalpies of isomers (computed, isolated molecules, 298.15 K)**

**C12H15N (±0.01 eV)**

isomer: ΔH relative to the lowest isomer listed (eV)
C(=N\C1CCCC1)/c1ccccc1: 0.000
C(=N/C1CCCC1)/c1ccccc1: 0.246

**C12H15N (±0.02 eV)**

C=CC[C@H]1C[C@@H]1c1ccc(N)cc1: 0.000
C=C(C)N1C[C@H]1c1ccc(C)cc1: 0.198
c1cc([C@H]2C[C@@H]2C2CCC2)ccn1: 0.427
C=C(C)[C@H]1C[N@@]1Cc1ccccc1: 0.479
Cc1ccc(N2C[C@H]2C2CC2)cc1: 0.714
Cc1ccc([C@H]2C[N@]2C2CC2)cc1: 0.765
c1ccc(C[N@]2C[C@H]2C2CC2)cc1: 0.850
c1ccc(C[C@H]2C[N@]2C2CC2)cc1: 0.860

**C16H14N6O (±0.014 eV)**

C(=N\c1cnc[nH]1)/[C@H](Oc1nccc2c1CN2)c1cccnc1: 0.000
C(=N/c1cnc[nH]1)/[C@H](Oc1nccc2c1CN2)c1cccnc1: 0.003